# Calculated electron affinities of radicals (gas phase, 298.15 K, machine-learned potential, ±1.9 kJ/mol)

radical	anion	electron affinity (kJ/mol)
CC(=O)C(=O)[C]1CO1	CC(=O)C(=O)[C-]1CO1	192
CC(=O)C(=O)[CH]F	CC(=O)C(=O)[CH-]F	225
[CH2]C(=O)C(=O)C(C)(C)C	[CH2-]C(=O)C(=O)C(C)(C)C	228
[CH2]C(=O)C(=O)C1CO1	[CH2-]C(=O)C(=O)C1CO1	245
[CH2]S(=O)C(=O)C(=O)C(C)=O	[CH2-]S(=O)C(=O)C(=O)C(C)=O	252
[CH2]C(=O)C(=O)CF	[CH2-]C(=O)C(=O)CF	253
[CH2]C(=O)C(=O)OC(F)(F)F	[CH2-]C(=O)C(=O)OC(F)(F)F	271
[CH2]C(=O)C(=O)C=O	[CH2-]C(=O)C(=O)C=O	273
[CH2]C(=O)C(=O)CC#N	[CH2-]C(=O)C(=O)CC#N	278
[CH2]C(=O)C(=O)C(=O)F	[CH2-]C(=O)C(=O)C(=O)F	293
[CH2]C(=O)C(=O)C(=O)S(C)=O	[CH2-]C(=O)C(=O)C(=O)S(C)=O	298
CC(=O)C(=O)[CH]C#N	CC(=O)C(=O)[CH-]C#N	315